## Calculated conformers (isolated molecules, atoms numbered as in the SMILES, hydrogens last, from a machine-learned potential, ±0.1 kcal/mol)

### C=C[C@]1(P(C)C)CC[C@@H](CO[C@H]2CO[C@H]3C[C@@H]3C2)C1

conformer	shape	energy above the lowest (kcal/mol)
1	C1-C2-C3-P4 101°; C2-C3-P4-C5 44°; C8-C9-C10-O11 -69°; C9-C10-O11-C12 172°; C10-O11-C12-C13 162°	0.00
2	C1-C2-C3-P4 -103°; C2-C3-P4-C5 59°; C8-C9-C10-O11 -64°; C9-C10-O11-C12 -83°; C10-O11-C12-C13 157°	0.64
3	C1-C2-C3-P4 -101°; C2-C3-P4-C5 59°; C8-C9-C10-O11 59°; C9-C10-O11-C12 180°; C10-O11-C12-C13 162°	0.69
4	C1-C2-C3-P4 -100°; C2-C3-P4-C5 60°; C8-C9-C10-O11 178°; C9-C10-O11-C12 71°; C10-O11-C12-C13 126°	0.98
5	C1-C2-C3-P4 -101°; C2-C3-P4-C5 -45°; C8-C9-C10-O11 -65°; C9-C10-O11-C12 167°; C10-O11-C12-C13 74°	1.12

### ClC[C@H]1O[C@H]1c1cccs1

conformer	shape	energy above the lowest (kcal/mol)
1	Cl1-C2-C3-O4 -165°; O4-C5-C6-C7 -5°	0.00
2	Cl1-C2-C3-O4 77°; O4-C5-C6-C7 -4°	0.67
3	Cl1-C2-C3-O4 80°; O4-C5-C6-C7 -179°	0.89

### ClC[C@H]1O[C@@H]1c1cccs1

conformer	shape	energy above the lowest (kcal/mol)
1	Cl1-C2-C3-O4 -164°; O4-C5-C6-C7 -10°	0.00
2	Cl1-C2-C3-O4 81°; O4-C5-C6-C7 -13°	0.40
3	Cl1-C2-C3-O4 -163°; O4-C5-C6-C7 -100°	0.75
4	Cl1-C2-C3-O4 -50°; O4-C5-C6-C7 -12°	0.97
5	Cl1-C2-C3-O4 81°; O4-C5-C6-C7 -134°	2.06

### CC(=O)Nc1cccc(C(=O)OCO)c1

conformer	shape	energy above the lowest (kcal/mol)
1	C1-C2-N4-C5 -176°; C2-N4-C5-C6 -3°; C8-C9-C10-O11 180°; C9-C10-O12-C13 178°; C10-O12-C13-O14 68°; hydrogen bond O14-H···O11 2.20 Å	0.00
2	C1-C2-N4-C5 178°; C2-N4-C5-C6 -3°; C8-C9-C10-O11 -1°; C9-C10-O12-C13 -178°; C10-O12-C13-O14 -68°; hydrogen bond O14-H···O11 2.21 Å	0.23
3	C1-C2-N4-C5 -176°; C2-N4-C5-C6 -2°; C8-C9-C10-O11 2°; C9-C10-O12-C13 178°; C10-O12-C13-O14 69°; hydrogen bond O14-H···O11 2.21 Å	0.24
4	C1-C2-N4-C5 176°; C2-N4-C5-C6 -173°; C8-C9-C10-O11 4°; C9-C10-O12-C13 -178°; C10-O12-C13-O14 -67°; hydrogen bond O14-H···O11 2.17 Å	0.81
5	C1-C2-N4-C5 176°; C2-N4-C5-C6 -174°; C8-C9-C10-O11 -176°; C9-C10-O12-C13 179°; C10-O12-C13-O14 68°; hydrogen bond O14-H···O11 2.20 Å	1.24

### C/C=N/OC(C)=O

conformer	shape	energy above the lowest (kcal/mol)
1	C2-N3-O4-C5 -179°; N3-O4-C5-C6 0°	0.00
2	C2-N3-O4-C5 180°; N3-O4-C5-C6 -180°	0.21

### C/C=N\OC(C)=O

conformer	shape	energy above the lowest (kcal/mol)
1	C2-N3-O4-C5 -180°; N3-O4-C5-C6 0°	0.00
2	C2-N3-O4-C5 179°; N3-O4-C5-C6 180°	0.79